Deprotonation enthalpies of C#CCCC(=O)OC(C)C (calculated, gas phase, 298.15 K, ±2 kJ/mol):

ion formed,atom,deprotonation enthalpy (kJ/mol)
C#CC[CH-]C(=O)OC(C)C,C,1535
[C-]#CCCC(=O)OC(C)C,C,1582